Calculated positions (Å), relaxed molecules. Atoms in no particular order

atom x y z
C1 -0.302 -0.438 0.056
C2 -0.398 0.776 0.955
C3 0.039 -0.237 -1.370
H4 -0.912 -1.313 0.252
H5 0.664 0.657 -1.569
H6 -1.030 1.598 1.232
O7 -0.318 -0.964 -2.266
H8 1.591 -0.147 1.604
C9 0.666 0.068 1.106

Bonds of each atom but hydrogen, with their lengths:
C1: C2 1.514, C3 1.480, H4 1.085, C9 1.515
C2: C1 1.514, H6 1.073, C9 1.287
C3: C1 1.480, H5 1.109, O7 1.208
O7: C3 1.208
C9: C1 1.515, C2 1.287, H8 1.072

Double bonds: C2=C9, C3=O7

SMILES: O=CC1C=C1

Atoms in the order of the SMILES: O7, C3, C1, C9, C2

atom x y z
H1 -0.732 0.546 2.213
N2 -0.317 2.519 0.053
C3 -1.182 0.146 -2.373
C4 -0.291 -0.447 2.126
H5 -0.887 -1.162 2.689
H6 -1.933 -0.346 -1.759
F7 0.967 -0.391 2.728
H8 2.564 0.652 -0.447
H9 0.313 -1.856 0.616
N10 2.039 -0.044 0.066
S11 0.480 -0.421 -1.973
C12 0.624 0.070 -0.217
H13 -1.343 -0.138 -3.411
C14 -0.171 -0.882 0.684
H15 -1.184 -0.978 0.293
H16 -1.265 1.226 -2.279
H17 2.214 0.062 1.057
C18 0.102 1.446 -0.068

Bonds of each atom but hydrogen, with their lengths:
N2: C18 1.158
C3: H6 1.088, S11 1.801, H13 1.088, H16 1.087
C4: H1 1.090, H5 1.088, F7 1.396, C14 1.511
F7: C4 1.396
N10: H8 1.012, C12 1.448, H17 1.012
S11: C3 1.801, C12 1.829
C12: N10 1.448, S11 1.829, C14 1.533, C18 1.479
C14: C4 1.511, H9 1.090, C12 1.533, H15 1.090
C18: N2 1.158, C12 1.479

Triple bond: N2#C18

SMILES: CS[C@@](N)(C#N)CCF

Atoms in the order of the SMILES: C3, S11, C12, N10, C18, N2, C14, C4, F7